**Bond dissociation enthalpies of CCS(=O)(=O)NCCN (calculated, gas phase, 298.15 K, ±0.5 kcal/mol)**

| bond | radicals formed | bond dissociation enthalpy (kcal/mol) |
| --- | --- | --- |
| C-C | [CH3] (methyl radical) + [CH2]S(=O)(=O)NCCN | 92.8 |
| C-S | [CH2]C (ethyl radical) + NCCN[S](=O)=O | 74.1 |
| N-S | CC[S](=O)=O + [NH]CCN | 75.7 |
| C-N | CCS([NH])(=O)=O + [CH2]CN | 90.8 |
| C-C | [CH2]NS(=O)(=O)CC + [CH2]N | 80.0 |
| C-N | [CH2]CNS(=O)(=O)CC + [NH2] (amino radical) | 88.4 |
| C-H | [CH2]CS(=O)(=O)NCCN + [H] (hydrogen atom) | 102.1 |
| C-H | C[CH]S(=O)(=O)NCCN + [H] (hydrogen atom) | 100.4 |
| N-H | CCS(=O)(=O)[N]CCN + [H] (hydrogen atom) | 102.1 |
| C-H | CCS(=O)(=O)N[CH]CN + [H] (hydrogen atom) | 94.5 |
| C-H | CCS(=O)(=O)NC[CH]N + [H] (hydrogen atom) | 93.6 |
| N-H | CCS(=O)(=O)NCC[NH] + [H] (hydrogen atom) | 101.1 |